Geometry and vibrations (calculated, isolated molecules, Å, at the energy minimum):

COC/C=N/OC(=O)Cc1ccc(C#N)cc1, C12H12N2O3

29
C12H12N2O3
C 4.198 -0.024 -1.102
O 4.420 -1.359 -0.686
C 3.987 -1.583 0.636
C 2.492 -1.643 0.712
N 1.891 -0.813 1.466
O 0.495 -1.062 1.399
C -0.236 -0.106 2.046
O 0.210 0.850 2.602
C -1.705 -0.428 1.890
C -2.236 0.205 0.626
C -2.274 1.595 0.504
C -2.744 2.187 -0.657
C -3.185 1.386 -1.713
C -3.679 1.993 -2.915
N -4.079 2.482 -3.886
C -3.149 -0.004 -1.601
C -2.673 -0.585 -0.434
H 4.579 0.056 -2.116
H 4.732 0.676 -0.455
H 3.137 0.232 -1.094
H 4.351 -0.809 1.317
H 4.403 -2.544 0.934
H 1.954 -2.371 0.110
H -1.848 -1.505 1.859
H -2.212 -0.021 2.762
H -1.922 2.211 1.321
H -2.775 3.262 -0.753
H -3.491 -0.617 -2.422
H -2.641 -1.662 -0.348

Vibrational wavenumbers, cm⁻¹: 10, 14, 22, 43, 63, 90, 98, 123, 135, 157, 195, 238, 268, 300, 343, 354, 407, 412, 414, 458, 500, 548, 556, 566, 618, 655, 701, 723, 794, 835, 856, 878, 899, 906, 950, 971, 975, 979, 994, 1031, 1042, 1114, 1124, 1137, 1173, 1187, 1200, 1218, 1228, 1229, 1265, 1310, 1311, 1329, 1334, 1357, 1402, 1446, 1481, 1482, 1495, 1502, 1516, 1547, 1614, 1660, 1690, 1838, 2281, 3012, 3033, 3075, 3082, 3104, 3133, 3143, 3152, 3188, 3191, 3211, 3212
Zero-point energy: 140.3 kcal/mol
Entropy at 298.15 K (vibrations below 60 cm^-1 counted as 60): 555.8 J/(mol K)
Rotational constants (GHz): 0.681, 0.204, 0.174

Cc1cc2c(o1)CNC[C@H](OC[C@H]1N[C@@H](C(N)=O)CS1)CC2, C15H23N3O3S

45
C15H23N3O3S
C 3.093 -3.702 5.256
C 2.500 -3.071 4.053
C 2.943 -2.858 2.791
C 1.883 -2.197 2.072
C 0.873 -2.056 2.969
O 1.234 -2.581 4.181
C -0.492 -1.449 2.905
N -0.677 -0.494 1.831
C 0.261 0.625 1.822
C 1.096 0.691 0.540
O 0.288 0.412 -0.600
C -0.742 1.353 -0.813
C -1.328 1.065 -2.172
N -2.424 1.943 -2.479
C -2.590 1.970 -3.918
C -3.494 3.134 -4.284
N -4.373 2.902 -5.289
O -3.377 4.214 -3.739
C -1.205 2.148 -4.576
S -0.046 1.252 -3.506
C 2.281 -0.259 0.464
C 1.970 -1.751 0.642
H 2.507 -4.564 5.576
H 4.103 -4.034 5.033
H 3.134 -2.998 6.087
H 3.906 -3.140 2.400
H -0.692 -0.958 3.861
H -1.249 -2.228 2.797
H -0.661 -0.954 0.932
H -0.292 1.562 1.931
H 0.946 0.561 2.671
H 1.483 1.714 0.447
H -1.524 1.262 -0.052
H -0.336 2.372 -0.796
H -1.667 0.030 -2.206
H -2.223 2.895 -2.183
H -3.020 1.018 -4.239
H -5.005 3.638 -5.545
H -4.544 1.974 -5.624
H -1.179 1.736 -5.582
H -0.945 3.204 -4.609
H 2.729 -0.106 -0.519
H 3.017 0.047 1.210
H 1.066 -2.003 0.086
H 2.775 -2.319 0.174

Vibrational wavenumbers, cm⁻¹: 16, 20, 29, 40, 54, 76, 86, 91, 129, 158, 167, 173, 185, 196, 237, 248, 252, 270, 277, 301, 310, 322, 350, 394, 414, 428, 451, 483, 516, 542, 568, 580, 584, 634, 643, 658, 675, 695, 728, 732, 740, 774, 788, 814, 822, 860, 890, 894, 914, 945, 955, 977, 990, 997, 1012, 1018, 1038, 1067, 1069, 1091, 1094, 1096, 1127, 1134, 1154, 1162, 1165, 1166, 1180, 1204, 1211, 1239, 1245, 1251, 1263, 1266, 1276, 1292, 1308, 1309, 1327, 1346, 1351, 1369, 1374, 1388, 1401, 1405, 1421, 1424, 1437, 1451, 1476, 1484, 1487, 1489, 1502, 1504, 1504, 1508, 1512, 1519, 1630, 1631, 1680, 1773, 2983, 2986, 3017, 3032, 3039, 3042, 3044, 3049, 3050, 3059, 3066, 3070, 3072, 3087, 3093, 3108, 3126, 3142, 3242, 3475, 3558, 3606, 3747
Zero-point energy: 239.6 kcal/mol
Entropy at 298.15 K (vibrations below 60 cm^-1 counted as 60): 643.3 J/(mol K)
Rotational constants (GHz): 0.902, 0.086, 0.082

Cc1cc2c(o1)CNC[C@H](OC[C@@H]1N[C@H](C(N)=O)CS1)CC2, C15H23N3O3S

45
C15H23N3O3S
C -1.176 -0.273 -6.237
C -0.628 -0.162 -4.864
C 0.313 0.619 -4.289
C 0.390 0.256 -2.894
C -0.530 -0.736 -2.731
O -1.153 -0.997 -3.927
C -1.037 -1.641 -1.643
N -0.637 -1.356 -0.283
C 0.803 -1.375 -0.044
C 1.368 -0.032 0.397
O 0.910 0.318 1.700
C 1.689 -0.179 2.758
C 1.174 0.394 4.069
N -0.153 -0.088 4.420
C -1.171 0.717 3.729
C -1.674 0.011 2.467
N -1.633 -1.338 2.527
O -2.138 0.635 1.524
C -0.636 2.134 3.404
S 1.060 2.219 4.040
C 0.981 1.123 -0.509
C 1.377 0.916 -1.971
H -0.714 0.475 -6.876
H -0.981 -1.258 -6.659
H -2.254 -0.114 -6.239
H 0.892 1.384 -4.779
H -2.127 -1.624 -1.686
H -0.739 -2.665 -1.887
H -1.055 -0.488 0.033
H 1.323 -1.684 -0.954
H 1.047 -2.118 0.722
H 2.463 -0.116 0.422
H 1.641 -1.274 2.813
H 2.735 0.119 2.629
H 1.874 0.111 4.854
H -0.268 0.050 5.415
H -2.038 0.789 4.387
H -1.694 -1.818 1.640
H -1.039 -1.723 3.243
H -1.220 2.905 3.899
H -0.657 2.295 2.332
H 1.487 2.007 -0.118
H -0.090 1.314 -0.421
H 2.328 0.373 -2.011
H 1.588 1.895 -2.403

Vibrational wavenumbers, cm⁻¹: 17, 43, 54, 78, 96, 105, 124, 128, 147, 155, 172, 181, 188, 218, 234, 247, 273, 302, 320, 324, 344, 382, 385, 432, 472, 482, 493, 512, 531, 586, 589, 604, 627, 632, 641, 644, 658, 728, 734, 751, 764, 789, 794, 808, 815, 852, 870, 896, 912, 937, 961, 974, 980, 1004, 1020, 1021, 1041, 1051, 1065, 1067, 1087, 1121, 1134, 1137, 1148, 1151, 1164, 1168, 1176, 1186, 1213, 1219, 1225, 1258, 1272, 1279, 1285, 1293, 1294, 1308, 1318, 1343, 1347, 1376, 1381, 1386, 1398, 1407, 1410, 1421, 1431, 1435, 1484, 1488, 1491, 1491, 1496, 1503, 1504, 1506, 1510, 1540, 1624, 1632, 1680, 1751, 2977, 2982, 3001, 3005, 3018, 3027, 3044, 3050, 3053, 3066, 3071, 3074, 3092, 3095, 3097, 3108, 3142, 3161, 3242, 3490, 3516, 3538, 3659
Zero-point energy: 240.5 kcal/mol
Entropy at 298.15 K (vibrations below 60 cm^-1 counted as 60): 614.9 J/(mol K)
Rotational constants (GHz): 0.636, 0.135, 0.126

CC(=O)O[C@H](CCO)CCc1ccccc1, C13H18O3

34
C13H18O3
C 2.964 -1.085 1.536
C 1.493 -0.970 1.267
O 0.671 -0.654 2.095
O 1.212 -1.273 -0.005
C -0.172 -1.171 -0.436
C -0.837 -2.532 -0.351
C -0.924 -3.104 1.056
O -1.672 -2.288 1.930
C -0.139 -0.637 -1.855
C 0.540 0.729 -1.987
C -0.102 1.781 -1.123
C 0.536 2.257 0.021
C -0.081 3.190 0.849
C -1.350 3.663 0.540
C -1.996 3.200 -0.603
C -1.376 2.267 -1.425
H 3.532 -0.578 0.760
H 3.186 -0.667 2.511
H 3.244 -2.137 1.518
H -0.672 -0.461 0.222
H -0.297 -3.231 -0.995
H -1.849 -2.428 -0.747
H 0.080 -3.284 1.453
H -1.429 -4.068 1.016
H -1.101 -1.554 2.183
H -1.173 -0.567 -2.198
H 0.366 -1.361 -2.498
H 0.500 1.035 -3.034
H 1.593 0.634 -1.721
H 1.525 1.892 0.267
H 0.429 3.541 1.735
H -1.833 4.384 1.182
H -2.983 3.565 -0.852
H -1.886 1.911 -2.312

Vibrational wavenumbers, cm⁻¹: 12, 36, 43, 48, 80, 90, 104, 164, 171, 194, 211, 244, 279, 355, 374, 408, 412, 456, 467, 503, 550, 566, 587, 611, 629, 641, 711, 755, 772, 800, 849, 858, 892, 917, 934, 972, 986, 992, 1004, 1005, 1020, 1046, 1050, 1071, 1076, 1108, 1109, 1127, 1133, 1172, 1197, 1199, 1222, 1229, 1235, 1297, 1302, 1325, 1335, 1355, 1374, 1385, 1398, 1408, 1418, 1425, 1442, 1468, 1479, 1481, 1486, 1487, 1498, 1517, 1533, 1632, 1654, 1776, 3011, 3030, 3036, 3047, 3064, 3079, 3083, 3093, 3096, 3105, 3139, 3164, 3166, 3181, 3186, 3196, 3208, 3756
Zero-point energy: 182.7 kcal/mol
Entropy at 298.15 K (vibrations below 60 cm^-1 counted as 60): 536.9 J/(mol K)
Rotational constants (GHz): 0.731, 0.355, 0.335

O=C[C@H](F)/C=C/Oc1ccccc1, C10H9FO2

22
C10H9FO2
O 4.115 -0.424 1.128
C 3.146 -0.325 1.835
C 2.229 0.883 1.817
F 1.722 1.014 3.111
C 1.122 0.700 0.846
C 0.932 1.600 -0.122
O -0.003 1.569 -1.100
C -0.879 0.490 -1.089
C -2.029 0.556 -0.318
C -2.923 -0.508 -0.352
C -2.661 -1.618 -1.149
C -1.502 -1.665 -1.916
C -0.599 -0.607 -1.888
H 2.848 -1.119 2.542
H 2.818 1.771 1.589
H 0.497 -0.177 0.941
H 1.551 2.481 -0.217
H -2.211 1.429 0.292
H -3.825 -0.467 0.240
H -3.360 -2.441 -1.176
H -1.297 -2.524 -2.539
H 0.307 -0.619 -2.475

Vibrational wavenumbers, cm⁻¹: 19, 32, 51, 61, 100, 192, 240, 243, 308, 406, 419, 422, 451, 486, 515, 573, 624, 668, 707, 787, 816, 835, 847, 930, 958, 970, 985, 1006, 1020, 1037, 1042, 1089, 1091, 1160, 1165, 1173, 1186, 1237, 1282, 1305, 1318, 1345, 1346, 1394, 1401, 1489, 1529, 1643, 1644, 1703, 1792, 2950, 3094, 3188, 3195, 3196, 3205, 3206, 3211, 3216
Zero-point energy: 105.1 kcal/mol
Entropy at 298.15 K (vibrations below 60 cm^-1 counted as 60): 460.7 J/(mol K)
Rotational constants (GHz): 1.435, 0.388, 0.375

CC(=O)O[C@H](NC(C)C)C(=O)O, C7H13NO4

25
C7H13NO4
C -0.915 -3.503 0.231
C -0.505 -2.137 0.675
O 0.286 -1.884 1.550
O -1.146 -1.180 -0.031
C -0.975 0.156 0.461
N 0.340 0.706 0.354
C 0.813 0.984 -1.010
C 0.121 2.215 -1.570
C 2.316 1.185 -0.949
C -1.504 0.251 1.902
O -2.358 -0.466 2.335
O -0.977 1.269 2.588
H -1.943 -3.669 0.549
H -0.265 -4.243 0.682
H -0.886 -3.571 -0.854
H -1.656 0.739 -0.156
H 0.982 0.082 0.830
H 0.599 0.128 -1.661
H 0.329 3.078 -0.936
H -0.958 2.090 -1.636
H 0.487 2.425 -2.574
H 2.711 1.403 -1.940
H 2.556 2.020 -0.291
H 2.817 0.294 -0.573
H -0.268 1.629 2.027

Vibrational wavenumbers, cm⁻¹: 35, 56, 67, 89, 103, 126, 144, 205, 231, 258, 263, 326, 359, 387, 428, 441, 509, 544, 595, 636, 680, 743, 779, 840, 855, 901, 937, 958, 971, 1009, 1032, 1064, 1074, 1137, 1180, 1213, 1216, 1225, 1273, 1322, 1368, 1383, 1388, 1412, 1418, 1424, 1426, 1479, 1486, 1489, 1494, 1510, 1518, 1528, 1794, 1860, 2996, 3037, 3042, 3066, 3107, 3113, 3121, 3123, 3130, 3143, 3184, 3517, 3616
Zero-point energy: 130.6 kcal/mol
Entropy at 298.15 K (vibrations below 60 cm^-1 counted as 60): 482.1 J/(mol K)
Rotational constants (GHz): 1.175, 0.707, 0.540